## Enthalpies of isomers of C5H9BrN2O (calculated, isolated molecules, 298.15 K, machine-learned potential, ±0.4 kcal/mol)

isomer: relative enthalpy (kcal/mol)
CN(C)CC(=O)/N=C\Br: 33.2
N#C[C@@](N)(Br)CCCO: 19.8
NN1CC[C@@H](Br)CC1=O: 15.2
CC(=O)NC/C=N/CBr: 12.2
CC(=O)NC/N=C/CBr: 11.5
NCN1C[C@@H](Br)CC1=O: 0.0